# Geometry (calculated, isolated molecules, Å, at the energy minimum)

38
C12H21F2NO2
H -1.8813 2.8125 -0.0734
H 1.3515 -1.4925 3.8542
H 1.6790 -0.3723 -3.6415
H 0.4782 1.6004 -0.0340
C -0.9643 -0.8476 2.6540
H 0.5905 -2.6395 0.1346
H -0.1888 -1.8833 -2.3248
C 0.4320 -0.4744 2.1745
F -1.2409 -2.1578 2.3887
H 1.6350 -0.4031 0.4447
C 0.7440 0.9332 2.6883
C -2.1042 1.8240 -0.4840
C -1.3347 0.4934 -2.2883
C 1.3944 0.6771 -3.5417
H 1.2806 -2.4710 2.3888
N -1.7899 1.8206 -1.8939
H 2.2502 1.2984 -3.7903
H 1.6995 1.2667 2.2823
C 0.5588 -0.4929 0.6385
H 0.5907 0.8916 -4.2491
H -0.0231 1.6466 2.3878
H 1.4288 -1.4200 -1.7910
H -2.0723 -0.2440 -1.9702
H -1.0339 2.4689 -2.0756
C 0.0789 -1.7206 -0.1444
C 0.3638 -1.3007 -1.5869
C 0.0115 0.1967 -1.6329
H 2.4489 -1.1499 2.5141
F -1.0350 -0.7218 4.0133
H -0.9882 -1.8741 0.0082
H -3.1568 1.5932 -0.3273
O 1.0385 1.0034 -2.2138
H 0.8126 0.9385 3.7739
C 1.4367 -1.4639 2.7694
C -0.0650 0.6578 -0.1493
H -1.7498 -0.2400 2.2172
O -1.4155 0.8139 0.2527
H -1.2606 0.4322 -3.3730

Structure: CO[C@@]12CC[C@H](C(C)(C)C(F)F)[C@@H]1OCNC2

38
C12H21F2NO2
H -0.6125 -0.3342 4.1182
C 0.2910 2.6165 -1.4051
H -2.8213 1.2703 -1.9409
H -2.4279 2.5620 -0.8014
H 0.7470 0.4306 -2.8006
H -2.1255 2.7794 -2.5280
H -0.9317 -2.4919 -0.2061
C -0.3146 0.6807 -2.7973
O 1.7934 0.4859 0.2007
H 3.7291 0.1505 0.6596
C 2.8550 -0.4480 0.4236
C -0.2733 -1.0763 3.4007
H 3.0238 -1.0066 -0.5042
H 1.2251 -2.8367 2.0880
H 1.3078 2.2804 -1.2178
H 2.5468 -0.8960 2.3522
H 0.6045 -1.5831 3.8111
C 0.2215 -1.1876 1.0554
C -2.1065 2.0590 -1.7120
C -1.7520 -0.4605 -0.1523
C -0.7037 1.4719 -1.5488
F -0.0692 3.4471 -0.3877
C -0.6394 0.6162 -0.2689
H -1.7414 -2.1229 1.3050
C -1.1112 -1.7016 0.5248
H -0.5226 1.2616 -3.6932
H -2.5857 -0.0793 0.4326
H -2.1461 -0.7296 -1.1312
O 0.0240 -0.3769 2.2123
H -0.8817 -0.2482 -2.8566
C 0.6104 -0.2254 -0.0686
F 0.2975 3.3820 -2.5373
C 1.3821 -2.1511 1.2565
H -1.0651 -1.8157 3.2601
N 2.6173 -1.3970 1.4748
H 0.7684 -0.8557 -0.9593
H 1.5024 -2.7566 0.3552
H -0.7162 1.2870 0.5866

Structure: CO[C@@]12CC[C@H](C(C)(C)C(F)F)[C@H]1OCNC2

49
C15H28F2N2OS
H -2.7490 1.8481 -3.9233
H -3.6537 1.1749 -2.5642
C -2.4387 -1.1922 2.4210
C -1.1806 0.8063 3.2606
H 2.0420 -3.4694 -1.1066
H -2.0313 1.1921 3.8219
H 1.1211 -2.9705 2.0277
N 0.5248 -0.9914 1.7530
H 0.2232 -1.1464 2.6999
H -2.6786 1.4543 -0.3367
H -2.3779 0.7123 1.5012
H 1.3799 1.3800 -3.5351
H -2.8666 -1.6902 1.5507
C 0.0335 0.9458 0.2662
C -0.8502 2.2096 0.2105
C -2.9851 1.9807 -2.8693
H 0.6106 -1.5056 -1.1456
C 2.4057 -2.0931 0.5564
H 2.5260 0.0227 0.3693
H -1.1655 2.4831 1.2139
F 3.9840 -3.2790 -0.7409
H 3.4488 -0.8349 -0.8381
O 1.3390 1.7391 -1.4901
H 0.3151 -2.6876 0.5057
N -2.0343 2.1763 -0.6387
C 2.5003 -0.8323 -0.3018
C -0.5434 -0.2821 1.0219
F 2.6309 -4.4398 0.5226
H -0.6304 0.1479 3.9342
C 1.3268 -0.6953 -1.2784
C 2.7123 -3.3236 -0.2578
H -3.5002 2.9299 -2.7330
C 0.5465 0.6132 -1.1552
C 2.0371 1.6887 -2.7205
H 2.8938 1.0139 -2.6683
H -1.7951 -1.9096 2.9335
H -3.2516 -0.9389 3.1016
H 0.9195 1.2493 0.8282
S -0.8555 0.3861 -2.3307
H -0.5252 1.6407 3.0173
H 2.3959 2.6971 -2.9053
H 1.6640 -0.7846 -2.3114
C -1.7275 1.9711 -2.0263
C -1.6698 0.0624 2.0160
H -0.9895 -0.9576 0.2805
H 3.1664 -2.0428 1.3385
C 1.0270 -2.2492 1.2169
H -1.0483 2.7657 -2.3381
H -0.2260 3.0249 -0.1539

Structure: CO[C@@]12CC[C@H](C(F)F)CN[C@@H](C(C)C)[C@@H]1CN[C@H](C)S2